## Acidities (calculated, gas phase, 298.15 K, from a machine-learned potential, ±0.02 eV)

### CC(=O)Oc1ncc(Cl)cn1

ion formed,atom,deprotonation enthalpy (eV)
[CH2-]C(=O)Oc1ncc(Cl)cn1,C,15.492

### CC(=O)C1CC(C2CC2)CCC1=O

ion formed,atom,deprotonation enthalpy (eV)
CC(=O)[C-]1CC(C2CC2)CCC1=O,C,14.785
CC(=O)C1CC(C2CC2)C[CH-]C1=O,C,15.477
[CH2-]C(=O)C1CC(C2CC2)CCC1=O,C,15.487

### C#CC(C)(C)CC=C

ion formed,atom,deprotonation enthalpy (eV)
[C-]#CC(C)(C)CC=C,C,16.347

### NC(=O)c1ccc(C(=O)O)nc1

ion formed,atom,deprotonation enthalpy (eV)
[NH-]C(=O)c1ccc(C(=O)O)nc1,N,14.694
NC(=O)c1ccc(C(=O)[O-])nc1,O,14.717

### CC(=O)CCCCF

ion formed,atom,deprotonation enthalpy (eV)
CC(=O)[CH-]CCCF,C,15.706
[CH2-]C(=O)CCCCF,C,15.792